## Computed reaction thermochemistry (gas phase, 298.15 K, ±0.6 kcal/mol)

reaction: ΔH (kcal/mol) | ΔG (kcal/mol)
- CN(C)CCC(C=O)CC(C)(C)C + chlorine, ClCl = CN(C)C(Cl)CC(C=O)CC(C)(C)C + hydrogen chloride, Cl: -35.3 | -35.0
- CN(C)CCC(C=O)CC(C)(C)C + methylamine, CN = CN=CC(CCN(C)C)CC(C)(C)C + water, O: -3.4 | -2.9
- CN(C)CCC(C=O)CC(C)(C)C + water, O = CN(C)CCC(CC(C)(C)C)C(O)O: -8.3 | 3.9
- CN(C)CCC(C=O)CC(C)(C)C + methane, C = isobutane, CC(C)C + CCC(C=O)CCN(C)C: 4.9 | 2.1
- CN(C)CCC(C=O)CC(C)(C)C + hydrogen cyanide, C#N = CN(C)CCC(CC(C)(C)C)C(O)C#N: -10.7 | 1.2
- CN(C)CCC(C=O)CC(C)(C)C + hydrogen, [H][H] = CN(C)CCC(CO)CC(C)(C)C: -17.3 | -8.3
- CN(C)CCC(C=O)CC(C)(C)C + chlorine, ClCl = CN(CCl)CCC(C=O)CC(C)(C)C + hydrogen chloride, Cl: -33.1 | -33.2
- CN(C)CCC(C=O)CC(C)(C)C + hydrogen peroxide, OO = CN(C)CCC(CC(C)(C)C)C(=O)O + water, O: -87.9 | -86.7
- Nc1ccc(C2COOC2)cc1 + chlorine, ClCl = Nc1ccc(C2COOC2)cc1Cl + hydrogen chloride, Cl: -30.4 | -29.6
- Nc1ccc(C2COOC2)cc1 + nitric acid, O[N+](=O)[O-] = Nc1ccc(C2COOC2)cc1[N+](=O)[O-] + water, O: -32.4 | -30.6
- Nc1ccc(C2COOC2)cc1 + chlorine, ClCl = Nc1ccc(C2COOC2Cl)cc1 + hydrogen chloride, Cl: -32.4 | -31.6
- Nc1ccc(C2COOC2)cc1 + chlorine, ClCl = Nc1ccc(C2COOC2)c(Cl)c1 + hydrogen chloride, Cl: -29.2 | -28.6
- Nc1ccc(C2COOC2)cc1 + nitric acid, O[N+](=O)[O-] = Nc1ccc(C2COOC2)c([N+](=O)[O-])c1 + water, O: -28.1 | -26.4
- Nc1ccc(C2COOC2)cc1 + chlorine, ClCl = Nc1ccc(C2(Cl)COOC2)cc1 + hydrogen chloride, Cl: -28.1 | -27.0
- C=Cc1coc(S)n1 + hydrogen, [H][H] = CCc1coc(S)n1: -28.1 | -19.9
- C=Cc1coc(S)n1 + nitric acid, O[N+](=O)[O-] = C=Cc1nc(S)oc1[N+](=O)[O-] + water, O: -23.6 | -22.3
- C=Cc1coc(S)n1 + bromine, BrBr = Sc1nc(C(Br)CBr)co1: -25.5 | -14.3
- C=Cc1coc(S)n1 + water, O = CC(O)c1coc(S)n1: -9.5 | 1.5
- C=Cc1coc(S)n1 + hydrogen chloride, Cl = Sc1nc(CCCl)co1: -12.6 | -2.2
- C=Cc1coc(S)n1 + hydrogen bromide, Br = Sc1nc(CCBr)co1: -14.8 | -4.2
- C=Cc1coc(S)n1 + hydrogen chloride, Cl = CC(Cl)c1coc(S)n1: -13.5 | -3.0
- C=Cc1coc(S)n1 + methane, C = ethylene, C=C + Cc1coc(S)n1: 6.9 | 5.7
- CP(C)C1CCCCS1 + chlorine, ClCl = CP(C)C1CC(Cl)CCS1 + hydrogen chloride, Cl: -31.8 | -31.4
- CP(C)C1CCCCS1 + hydrogen peroxide, OO = CP(C)C1CCCCS1=O + water, O: -52.2 | -50.8
- CP(C)C1CCCCS1 + chlorine, ClCl = CP(C)C1(Cl)CCCCS1 + hydrogen chloride, Cl: -30.9 | -30.0
- CCCOC(=O)C=CC#N + water, O = CCCOC(=O)C=CC(N)=O: -18.5 | -7.4
- CCCOC(=O)C=CC#N + hydrogen chloride, Cl = CCCOC(=O)C(Cl)CC#N: -10.3 | 0.7
- CCCOC(=O)C=CC#N + water, O = 1-propanol, CCCO + N#CC=CC(=O)O: 5.8 | 4.4
- CCCOC(=O)C=CC#N + water, O = CCCOC(=O)CC(O)C#N: -8.7 | 3.5
- CCCOC(=O)C=CC#N + methane, C = acrylonitrile, C=CC#N + CCCOC(C)=O: 3.5 | 0.9
- CCCOC(=O)C=CC#N + bromine, BrBr = CCCOC(=O)C(Br)C(Br)C#N: -18.4 | -6.2
- CCCOC(=O)C=CC#N + chlorine, ClCl = N#CC=CC(=O)OCCCCl + hydrogen chloride, Cl: -28.4 | -27.4
- CCCOC(=O)C=CC#N + hydrogen, [H][H] = CCCOC(=O)CCC#N: -29.9 | -21.6
- CC(C)CC(N)=O + chlorine, ClCl = CC(CCl)CC(N)=O + hydrogen chloride, Cl: -29.8 | -28.9
- CC(C)CC(N)=O + methane, C = isobutane, CC(C)C + acetamide, CC(N)=O: 2.9 | 0.7
- CC(C)CC(N)=O + methane, C = propane, CCC + CCC(N)=O: 4.6 | 2.3
- CC(C)CC(N)=O + water, O = CC(C)CC(=O)O + ammonia, N: 0.5 | 1.0
- CC(C)CC(N)=O + chlorine, ClCl = CC(C)(Cl)CC(N)=O + hydrogen chloride, Cl: -33.0 | -31.4